Heats of reaction, calculated (isolated molecules, 298.15 K, ±0.7 kcal/mol):

{"reaction": "C#Cc1ccc(C(F)(F)F)nc1 + C -> C#C + Cc1ccc(C(F)(F)F)nc1", "reaction_enthalpy_kcal_per_mol": 6.5, "gibbs_energy_of_reaction_kcal_per_mol": 5.9}
{"reaction": "C#Cc1ccc(C(F)(F)F)nc1 + O[N+](=O)[O-] -> C#Cc1cnc(C(F)(F)F)c([N+](=O)[O-])c1 + O", "reaction_enthalpy_kcal_per_mol": -18.8, "gibbs_energy_of_reaction_kcal_per_mol": -17.3}
{"reaction": "C#Cc1ccc(C(F)(F)F)nc1 + ClCl -> C#Cc1cnc(C(F)(F)F)c(Cl)c1 + Cl", "reaction_enthalpy_kcal_per_mol": -24.2, "gibbs_energy_of_reaction_kcal_per_mol": -23.5}
{"reaction": "C#Cc1ccc(C(F)(F)F)nc1 + O[N+](=O)[O-] -> C#Cc1ccc(C(F)(F)F)nc1[N+](=O)[O-] + O", "reaction_enthalpy_kcal_per_mol": -22.6, "gibbs_energy_of_reaction_kcal_per_mol": -21.4}
{"reaction": "C#Cc1ccc(C(F)(F)F)nc1 + [H][H] -> C=Cc1ccc(C(F)(F)F)nc1", "reaction_enthalpy_kcal_per_mol": -41.7, "gibbs_energy_of_reaction_kcal_per_mol": -33.0}
{"reaction": "C#Cc1ccc(C(F)(F)F)nc1 + ClCl -> C#Cc1cnc(C(F)(F)F)cc1Cl + Cl", "reaction_enthalpy_kcal_per_mol": -27.6, "gibbs_energy_of_reaction_kcal_per_mol": -27.0}
{"reaction": "C#Cc1ccc(C)cn1 + ClCl -> C#Cc1ccc(C)c(Cl)n1 + Cl", "reaction_enthalpy_kcal_per_mol": -31.3, "gibbs_energy_of_reaction_kcal_per_mol": -30.2}
{"reaction": "C#Cc1ccc(C)cn1 + O[N+](=O)[O-] -> C#Cc1ncc(C)cc1[N+](=O)[O-] + O", "reaction_enthalpy_kcal_per_mol": -24.0, "gibbs_energy_of_reaction_kcal_per_mol": -22.7}
{"reaction": "C#Cc1ccc(C)cn1 + [H][H] -> C=Cc1ccc(C)cn1", "reaction_enthalpy_kcal_per_mol": -43.9, "gibbs_energy_of_reaction_kcal_per_mol": -34.9}
{"reaction": "C#Cc1ccc(C)cn1 + O[N+](=O)[O-] -> C#Cc1ccc(C)c([N+](=O)[O-])n1 + O", "reaction_enthalpy_kcal_per_mol": -27.1, "gibbs_energy_of_reaction_kcal_per_mol": -25.3}
{"reaction": "C#Cc1ccc(C)cn1 + ClCl -> C#Cc1cc(Cl)c(C)cn1 + Cl", "reaction_enthalpy_kcal_per_mol": -29.9, "gibbs_energy_of_reaction_kcal_per_mol": -28.9}
{"reaction": "C#Cc1ccc(C)cn1 + ClCl -> C#Cc1ccc(CCl)cn1 + Cl", "reaction_enthalpy_kcal_per_mol": -26.4, "gibbs_energy_of_reaction_kcal_per_mol": -25.5}
{"reaction": "C#Cc1ccc(C=O)nc1 + CO -> C#Cc1ccc(C(O)OC)nc1", "reaction_enthalpy_kcal_per_mol": -11.1, "gibbs_energy_of_reaction_kcal_per_mol": 1.7}
{"reaction": "C#Cc1ccc(C=O)nc1 + O -> C#Cc1ccc(C(O)O)nc1", "reaction_enthalpy_kcal_per_mol": -5.9, "gibbs_energy_of_reaction_kcal_per_mol": 5.3}
{"reaction": "C#Cc1ccc(C=O)nc1 + ClCl -> C#Cc1ccc(C=O)nc1Cl + Cl", "reaction_enthalpy_kcal_per_mol": -29.0, "gibbs_energy_of_reaction_kcal_per_mol": -28.5}
{"reaction": "C#Cc1ccc(C=O)nc1 + [H][H] -> C#Cc1ccc(CO)nc1", "reaction_enthalpy_kcal_per_mol": -17.6, "gibbs_energy_of_reaction_kcal_per_mol": -9.1}
{"reaction": "C#Cc1ccc(C=O)nc1 + ClCl -> C#Cc1cnc(C=O)cc1Cl + Cl", "reaction_enthalpy_kcal_per_mol": -27.8, "gibbs_energy_of_reaction_kcal_per_mol": -27.3}
{"reaction": "C#Cc1ccc(C=O)nc1 + NO -> C#Cc1ccc(C=NO)nc1 + O", "reaction_enthalpy_kcal_per_mol": -12.1, "gibbs_energy_of_reaction_kcal_per_mol": -10.1}
{"reaction": "C#Cc1ccc(C=O)nc1 + OO -> C#Cc1ccc(C(=O)O)nc1 + O", "reaction_enthalpy_kcal_per_mol": -87.8, "gibbs_energy_of_reaction_kcal_per_mol": -86.1}
{"reaction": "C#Cc1ccc(CC)nc1 + C -> C#C + CCc1ccc(C)cn1", "reaction_enthalpy_kcal_per_mol": 7.9, "gibbs_energy_of_reaction_kcal_per_mol": 7.2}
{"reaction": "C#Cc1ccc(CC)nc1 + ClCl -> C#Cc1cnc(CC)c(Cl)c1 + Cl", "reaction_enthalpy_kcal_per_mol": -28.4, "gibbs_energy_of_reaction_kcal_per_mol": -27.7}
{"reaction": "C#Cc1ccc(CC)nc1 + O[N+](=O)[O-] -> C#Cc1cnc(CC)cc1[N+](=O)[O-] + O", "reaction_enthalpy_kcal_per_mol": -24.1, "gibbs_energy_of_reaction_kcal_per_mol": -22.7}
{"reaction": "C#Cc1ccc(CC)nc1 + ClCl -> C#Cc1ccc(CC)nc1Cl + Cl", "reaction_enthalpy_kcal_per_mol": -29.9, "gibbs_energy_of_reaction_kcal_per_mol": -29.3}
{"reaction": "C#Cc1ccc(CC)nc1 + ClCl -> C#Cc1ccc(C(C)Cl)nc1 + Cl", "reaction_enthalpy_kcal_per_mol": -29.7, "gibbs_energy_of_reaction_kcal_per_mol": -28.9}
{"reaction": "C#Cc1ccc(CC)nc1 + [H][H] -> C=Cc1ccc(CC)nc1", "reaction_enthalpy_kcal_per_mol": -40.7, "gibbs_energy_of_reaction_kcal_per_mol": -31.9}
{"reaction": "C#Cc1ccc(CC)nc1 + O[N+](=O)[O-] -> C#Cc1ccc(CC)nc1[N+](=O)[O-] + O", "reaction_enthalpy_kcal_per_mol": -25.3, "gibbs_energy_of_reaction_kcal_per_mol": -24.0}